Proton affinities, calculated (gas phase, 298.15 K, ±2 kJ/mol):

CN(C)CCCCCBr:

| ion formed | atom | proton affinity (kJ/mol) |
| --- | --- | --- |
| C[NH+](C)CCCCCBr | N | 987.6 |

CN(C)CCCCCC#N:

| ion formed | atom | proton affinity (kJ/mol) |
| --- | --- | --- |
| C[NH+](C)CCCCCC#N | N | 994.6 |
| CN(C)CCCCCC#[NH+] | N | 825.7 |

CN(C)CCCCCC(=O)O:

| ion formed | atom | proton affinity (kJ/mol) |
| --- | --- | --- |
| C[NH+](C)CCCCCC(=O)O | N | 1014.1 |

CN(C)CCCCCC(N)=O:

| ion formed | atom | proton affinity (kJ/mol) |
| --- | --- | --- |
| C[NH+](C)CCCCCC(N)=O | N | 1032.5 |